Relaxed molecules, computed positions (Å). Atoms in the order of the SMILES, hydrogens last

| atom | x (Å) | y (Å) | z (Å) |
| --- | --- | --- | --- |
| C1 | -1.02 | 0.38 | -3.11 |
| C2 | -0.81 | 0.51 | -1.93 |
| C3 | -0.57 | 0.69 | -0.53 |
| C4 | -1.16 | 1.77 | 0.14 |
| C5 | -0.91 | 1.93 | 1.49 |
| C6 | -0.09 | 1.01 | 2.13 |
| N7 | 0.48 | -0.03 | 1.50 |
| C8 | 0.25 | -0.18 | 0.20 |
| C9 | 0.92 | -1.33 | -0.46 |
| C10 | 1.41 | -2.46 | 0.32 |
| O11 | 2.31 | -1.49 | -0.18 |
| H12 | -1.21 | 0.26 | -4.15 |
| H13 | -1.79 | 2.45 | -0.40 |
| H14 | -1.34 | 2.75 | 2.05 |
| H15 | 0.13 | 1.10 | 3.18 |
| H16 | 0.66 | -1.49 | -1.50 |
| H17 | 1.48 | -3.44 | -0.14 |
| H18 | 1.27 | -2.43 | 1.40 |

Bonds of each atom but hydrogen, with their lengths:
C1: C2 1.21, H12 1.06
C2: C1 1.21, C3 1.43
C3: C2 1.43, C4 1.40, C8 1.40
C4: C3 1.40, C5 1.38, H13 1.07
C5: C4 1.38, C6 1.39, H14 1.08
C6: C5 1.39, N7 1.34, H15 1.08
N7: C6 1.34, C8 1.33
C8: C3 1.40, N7 1.33, C9 1.49
C9: C8 1.49, C10 1.46, O11 1.43, H16 1.08
C10: C9 1.46, O11 1.41, H17 1.08, H18 1.09
O11: C9 1.43, C10 1.41

Triple bond: C1#C2
Aromatic bonds: C3:C4, C3:C8, C4:C5, C5:C6, C6:N7, N7:C8

SMILES: C#Cc1cccnc1[C@@H]1CO1

---

| atom | x (Å) | y (Å) | z (Å) |
| --- | --- | --- | --- |
| C1 | 1.09 | -2.73 | 1.62 |
| C2 | 1.32 | -1.83 | 0.86 |
| C3 | 1.60 | -0.73 | -0.07 |
| C4 | 0.44 | 0.20 | -0.31 |
| C5 | -0.75 | 0.04 | 0.26 |
| O6 | -1.85 | 0.84 | 0.12 |
| C7 | -1.71 | 2.00 | -0.61 |
| Br8 | -1.68 | 1.70 | -2.55 |
| H9 | 0.89 | -3.53 | 2.29 |
| H10 | 2.45 | -0.16 | 0.31 |
| H11 | 1.92 | -1.15 | -1.02 |
| H12 | 0.63 | 1.01 | -1.00 |
| H13 | -0.97 | -0.78 | 0.93 |
| H14 | -2.59 | 2.60 | -0.43 |
| H15 | -0.79 | 2.53 | -0.38 |

Bonds of each atom but hydrogen, with their lengths:
C1: C2 1.20, H9 1.06
C2: C1 1.20, C3 1.47
C3: C2 1.47, C4 1.51, H10 1.09, H11 1.09
C4: C3 1.51, C5 1.33, H12 1.08
C5: C4 1.33, O6 1.37, H13 1.08
O6: C5 1.37, C7 1.38
C7: O6 1.38, Br8 1.96, H14 1.08, H15 1.09
Br8: C7 1.96

Double bond: C4=C5
Triple bond: C1#C2

C4=C5 E: C3 and O6 on opposite sides

SMILES: C#CC/C=C/OCBr